Enthalpies of isomers, computed (gas phase, 298.15 K)

C11H15N9O2 (±0.9 kcal/mol):

isomer: ΔH relative to the lowest isomer listed (kcal/mol)
CNC(=O)N(C(=O)n1cncn1)c1cc(CCNN)ncn1: 0.0
CN(c1cn[nH]n1)[C@@H]1CCN[C@]1(Nc1cncnn1)C(=O)O: 25.7

C10H11F3N2O (±0.7 kcal/mol):

CCNC(=O)Nc1ccc(C(F)(F)F)cc1: 0.0
NC[C@@H](NC(=O)c1ccccc1)C(F)(F)F: 5.6
NCc1cccc(C(=O)NCC(F)(F)F)c1: 7.4
Nc1ccc(CN(C=O)CC(F)(F)F)cc1: 11.4
FC(F)(F)Oc1cc(CCC2CC2)ncn1: 37.1
NCC/C(=N\O)c1ccc(C(F)(F)F)cc1: 52.0

C8H11ClO2 (±0.5 kcal/mol):

CC#CC[C@@H](CCl)OC(C)=O: 0.0
O=C(Cl)/C=C/[C@@H](O)C1CCC1: 2.6
C#CC[C@@H](CCCl)OC(C)=O: 2.9
C=CCC(=O)/C=C/[C@@H](O)CCl: 4.1
C=C(C)[C@@H](O)/C=C/C(=O)CCl: 4.7
CC#CCC(=O)C[C@@H](O)CCl: 11.3

C6H9F2NO2 (±0.5 kcal/mol):

NC[C@@H]1COC(=O)[C@H]1C(F)F: 0.0
C=C[C@@H](N)OC(=O)CC(F)F: 8.5
CO[C@@](O)(CCC#N)C(F)F: 16.5
O=[N+]([O-])[C@@H]1CC[C@H](C(F)F)C1: 58.2

C5H7NO4 (±0.2 kcal/mol):

NC(=O)/C=C(\O)CC(=O)O: 0.0
NC(=O)/C=C(/O)CC(=O)O: 5.2

C19H25N3O2 (±0.3 kcal/mol):

CC(C)c1c(/C=N/O)ccc2noc(/C=N/C3CCCCCC3)c12: 0.0
CC(C)c1c(/C=N\O)ccc2noc(/C=N/C3CCCCCC3)c12: 2.7
CC(C)c1c(/C=N/O)ccc2noc(/C=N\C3CCCCCC3)c12: 5.7
CC(C)c1c(/C=N\O)ccc2noc(/C=N\C3CCCCCC3)c12: 6.7